Computed bond strengths (gas phase, 298.15 K, some bonds left out, ±0.6 kcal/mol)

CC(=O)Oc1ccc(C(C)C)cn1

bond	radicals formed	bond dissociation enthalpy (kcal/mol)
C-C	methyl radical, [CH3] + CC(C)c1ccc(O[C]=O)nc1	92.2
C-O	acetyl radical, C[C]=O + CC(C)c1ccc([O])nc1	79.1
C-O	CC([O])=O + CC(C)c1cc[c]nc1	98.4
C-C	CC(=O)Oc1cc[c]cn1 + isopropyl radical, C[CH]C	102.6
C-C	C[CH]c1ccc(OC(C)=O)nc1 + methyl radical, [CH3]	77.3
C-H	[CH2]C(=O)Oc1ccc(C(C)C)cn1 + hydrogen atom, [H]	98.6
C-H	CC(=O)Oc1[c]cc(C(C)C)cn1 + hydrogen atom, [H]	114.1
C-H	CC(=O)Oc1c[c]c(C(C)C)cn1 + hydrogen atom, [H]	112.0
C-H	C[C](C)c1ccc(OC(C)=O)nc1 + hydrogen atom, [H]	87.2
C-H	[CH2]C(C)c1ccc(OC(C)=O)nc1 + hydrogen atom, [H]	101.6
C-H	CC(=O)Oc1ccc(C(C)C)[c]n1 + hydrogen atom, [H]	107.6

COc1c[nH]c2cc(NC(C)=O)ccc12

bond	radicals formed	bond dissociation enthalpy (kcal/mol)
C-O	methyl radical, [CH3] + CC(=O)Nc1ccc2c([O])c[nH]c2c1	53.3
C-O	methoxy radical, C[O] + CC(=O)Nc1ccc2[c]c[nH]c2c1	104.6
C-N	COc1c[nH]c2c[c]ccc12 + CC([NH])=O	110.4
C-N	COc1c[nH]c2cc([NH])ccc12 + acetyl radical, C[C]=O	81.0
C-C	COc1c[nH]c2cc(N[C]=O)ccc12 + methyl radical, [CH3]	87.6
C-H	[CH2]Oc1c[nH]c2cc(NC(C)=O)ccc12 + hydrogen atom, [H]	97.6
C-H	COc1[c][nH]c2cc(NC(C)=O)ccc12 + hydrogen atom, [H]	113.8
N-H	COC1=C[N]c2cc(NC(C)=O)ccc21 + hydrogen atom, [H]	84.1
C-H	COc1c[nH]c2[c]c(NC(C)=O)ccc12 + hydrogen atom, [H]	114.2
N-H	COc1c[nH]c2cc([N]C(C)=O)ccc12 + hydrogen atom, [H]	93.2
C-H	[CH2]C(=O)Nc1ccc2c(OC)c[nH]c2c1 + hydrogen atom, [H]	97.6
C-H	COc1c[nH]c2cc(NC(C)=O)[c]cc12 + hydrogen atom, [H]	113.4
C-H	COc1c[nH]c2cc(NC(C)=O)c[c]c12 + hydrogen atom, [H]	114.0

OCCCCCC(F)F

bond	radicals formed	bond dissociation enthalpy (kcal/mol)
C-O	hydroxyl radical, [OH] + [CH2]CCCCC(F)F	94.1
C-C	[CH2]O + [CH2]CCCC(F)F	86.4
C-C	[CH2]CO + [CH2]CCC(F)F	89.3
C-C	[CH2]CCO + [CH2]CC(F)F	89.3
C-C	[CH2]CCCO + [CH2]C(F)F	92.1
C-C	[CH2]CCCCO + F[CH]F	96.1
C-F	OCCCCC[CH]F + fluorine atom, [F]	121.9
O-H	[O]CCCCCC(F)F + hydrogen atom, [H]	104.6
C-H	O[CH]CCCCC(F)F + hydrogen atom, [H]	95.0
C-H	OC[CH]CCCC(F)F + hydrogen atom, [H]	99.9
C-H	OCC[CH]CCC(F)F + hydrogen atom, [H]	98.8
C-H	OCCC[CH]CC(F)F + hydrogen atom, [H]	99.2
C-H	OCCCC[CH]C(F)F + hydrogen atom, [H]	101.3
C-H	OCCCCC[C](F)F + hydrogen atom, [H]	101.1

CN(CF)C(=O)Cc1ccccc1

bond	radicals formed	bond dissociation enthalpy (kcal/mol)
C-N	methyl radical, [CH3] + O=C(Cc1ccccc1)[N]CF	91.4
C-N	C[N]C(=O)Cc1ccccc1 + [CH2]F	95.5
C-F	[CH2]N(C)C(=O)Cc1ccccc1 + fluorine atom, [F]	108.9
C-N	C[N]CF + O=[C]Cc1ccccc1	92.7
C-C	CN([C]=O)CF + benzyl radical, [CH2]c1ccccc1	74.2
C-C	[CH2]C(=O)N(C)CF + phenyl radical, [c]1ccccc1	99.6
C-H	[CH2]N(CF)C(=O)Cc1ccccc1 + hydrogen atom, [H]	95.1
C-H	CN([CH]F)C(=O)Cc1ccccc1 + hydrogen atom, [H]	98.5
C-H	CN(CF)C(=O)[CH]c1ccccc1 + hydrogen atom, [H]	86.4
C-H	CN(CF)C(=O)Cc1[c]cccc1 + hydrogen atom, [H]	112.6
C-H	CN(CF)C(=O)Cc1c[c]ccc1 + hydrogen atom, [H]	112.7
C-H	CN(CF)C(=O)Cc1cc[c]cc1 + hydrogen atom, [H]	113.0

CS(=O)(=O)CCCC(F)(F)F

bond	radicals formed	bond dissociation enthalpy (kcal/mol)
C-S	methyl radical, [CH3] + O=[S](=O)CCCC(F)(F)F	72.0
C-S	C[S](=O)=O + [CH2]CCC(F)(F)F	71.3
C-C	[CH2]S(C)(=O)=O + [CH2]CC(F)(F)F	92.5
C-C	[CH2]CS(C)(=O)=O + [CH2]C(F)(F)F	91.2
C-C	[CH2]CCS(C)(=O)=O + F[C](F)F	100.9
C-F	CS(=O)(=O)CCC[C](F)F + fluorine atom, [F]	127.5
C-H	[CH2]S(=O)(=O)CCCC(F)(F)F + hydrogen atom, [H]	104.7
C-H	CS(=O)(=O)[CH]CCC(F)(F)F + hydrogen atom, [H]	100.0
C-H	CS(=O)(=O)C[CH]CC(F)(F)F + hydrogen atom, [H]	97.6
C-H	CS(=O)(=O)CC[CH]C(F)(F)F + hydrogen atom, [H]	102.2

Cc1cccnc1Cc1ccccc1

bond	radicals formed	bond dissociation enthalpy (kcal/mol)
C-C	methyl radical, [CH3] + [c]1cccnc1Cc1ccccc1	104.1
C-C	Cc1[c]nccc1 + benzyl radical, [CH2]c1ccccc1	87.2
C-C	[CH2]c1ncccc1C + phenyl radical, [c]1ccccc1	92.1
C-H	[CH2]c1cccnc1Cc1ccccc1 + hydrogen atom, [H]	90.4
C-H	Cc1[c]ccnc1Cc1ccccc1 + hydrogen atom, [H]	111.9
C-H	Cc1c[c]cnc1Cc1ccccc1 + hydrogen atom, [H]	113.2
C-H	Cc1cc[c]nc1Cc1ccccc1 + hydrogen atom, [H]	107.5
C-H	Cc1cccnc1[CH]c1ccccc1 + hydrogen atom, [H]	82.8
C-H	Cc1cccnc1Cc1[c]cccc1 + hydrogen atom, [H]	112.5
C-H	Cc1cccnc1Cc1c[c]ccc1 + hydrogen atom, [H]	112.4
C-H	Cc1cccnc1Cc1cc[c]cc1 + hydrogen atom, [H]	112.9

NC(=O)c1ccc2c(F)c[nH]c2c1

bond	radicals formed	bond dissociation enthalpy (kcal/mol)
C-N	amino radical, [NH2] + O=[C]c1ccc2c(F)c[nH]c2c1	97.7
C-C	N[C]=O + Fc1c[nH]c2c[c]ccc12	101.8
C-F	NC(=O)c1ccc2[c]c[nH]c2c1 + fluorine atom, [F]	127.4
N-H	[NH]C(=O)c1ccc2c(F)c[nH]c2c1 + hydrogen atom, [H]	110.2
C-H	NC(=O)c1[c]cc2c(F)c[nH]c2c1 + hydrogen atom, [H]	111.3
C-H	NC(=O)c1c[c]c2c(F)c[nH]c2c1 + hydrogen atom, [H]	114.2
C-H	NC(=O)c1ccc2c(F)[c][nH]c2c1 + hydrogen atom, [H]	121.1
N-H	NC(=O)c1ccc2c(c1)[N]C=C2F + hydrogen atom, [H]	89.2
C-H	NC(=O)c1[c]c2[nH]cc(F)c2cc1 + hydrogen atom, [H]	113.0

O=C(Cc1cnccn1)C1OCCCS1

bond	radicals formed	bond dissociation enthalpy (kcal/mol)
C-C	O=[C]C1OCCCS1 + [CH2]c1cnccn1	72.5
C-C	[CH2]C(=O)C1OCCCS1 + [c]1cnccn1	92.7
C-C	O=[C]Cc1cnccn1 + [CH]1OCCCS1	75.7
C-H	O=C([CH]c1cnccn1)C1OCCCS1 + hydrogen atom, [H]	85.3
C-H	O=C(Cc1[c]nccn1)C1OCCCS1 + hydrogen atom, [H]	107.0
C-H	O=C(Cc1cn[c]cn1)C1OCCCS1 + hydrogen atom, [H]	107.6
C-H	O=C(Cc1cnc[c]n1)C1OCCCS1 + hydrogen atom, [H]	107.8
C-H	O=C(Cc1cnccn1)C1OC[CH]CS1 + hydrogen atom, [H]	99.7
C-H	O=C(Cc1cnccn1)C1OCC[CH]S1 + hydrogen atom, [H]	93.6